Isomers (computed, isolated molecules, 298.15 K)

C8H11FO (±0.2 kcal/mol):

| isomer | ΔH relative to the lowest isomer listed (kcal/mol) |
| --- | --- |
| C=C[C@@H](C=O)C[C@H](F)C=C | 0.0 |
| C=C[C@@H](C=O)C[C@@H](F)C=C | 0.6 |

C12H14N2O (±0.2 kcal/mol):

| isomer | ΔH relative to the lowest isomer listed (kcal/mol) |
| --- | --- |
| CO/C(CCc1ccccc1)=N/CC#N | 0.0 |
| CO/C(CCc1ccccc1)=N\CC#N | 3.5 |

C12H13FN2O (±0.7 kcal/mol):

| isomer | ΔH relative to the lowest isomer listed (kcal/mol) |
| --- | --- |
| CC(=O)C[C@@](N)(C#N)Cc1ccc(F)cc1 | 0.0 |
| C=C[C@@H](N/C=C/c1ccc(F)cc1)C(N)=O | 10.9 |
| CO/C(CCC#N)=N/Cc1ccc(F)cc1 | 15.6 |
| C#CC[C@@H](N)C(=O)NCc1ccc(F)cc1 | 25.9 |